Calculated proton affinities (gas phase, 298.15 K, machine-learned potential, ±2 kJ/mol):

COC(=O)C=C(C)C(N)=O

ion formed,atom,proton affinity (kJ/mol)
COC(=O)C=C(C)C(N)=[OH+],O,931.9

COC(=O)C=C(C)[N+](=O)[O-]

ion formed,atom,proton affinity (kJ/mol)
COC(=[OH+])C=C(C)[N+](=O)[O-],O,831.9

COC(=O)C=C(C)c1ccc(C(F)(F)F)cc1

ion formed,atom,proton affinity (kJ/mol)
COC(=[OH+])C=C(C)c1ccc(C(F)(F)F)cc1,O,866.2

COC(=O)C=C(C)c1ccc(OC)cc1

ion formed,atom,proton affinity (kJ/mol)
COC(=[OH+])C=C(C)c1ccc(OC)cc1,O,899.6
COC(=O)C=C(C)c1ccc([OH+]C)cc1,O,790.0

COC(C)=CSC

ion formed,atom,proton affinity (kJ/mol)
COC(C)=C[SH+]C,S,872.7
C[OH+]C(C)=CSC,O,789.2

COC=C(C)B(O)O

ion formed,atom,proton affinity (kJ/mol)
C[OH+]C=C(C)B(O)O,O,837.0

COC=C(C)CC(C)=O

ion formed,atom,proton affinity (kJ/mol)
COC=C(C)CC(C)=[OH+],O,892.9

COC=C(C)O

ion formed,atom,proton affinity (kJ/mol)
C[OH+]C=C(C)O,O,808.9
COC=C(C)[OH2+],O,781.4

COCC(C)=CCN

ion formed,atom,proton affinity (kJ/mol)
COCC(C)=CC[NH3+],N,936.6

COCC(C)=C[Si](C)(C)C

ion formed,atom,proton affinity (kJ/mol)
C[OH+]CC(C)=C[Si](C)(C)C,O,837.4

COCC=C(C)C=O

ion formed,atom,proton affinity (kJ/mol)
COCC=C(C)C=[OH+],O,870.8
C[OH+]CC=C(C)C=O,O,867.9

COCC=C(C)CN

ion formed,atom,proton affinity (kJ/mol)
COCC=C(C)C[NH3+],N,970.0
C[OH+]CC=C(C)CN,O,846.5